Relaxed molecules, calculated positions (Å). Atoms in the order of the SMILES, hydrogens last

## c1coc(-c2nccc(C3CC3)n2)c1

atom x y z
C1 -3.11 0.72 -2.40
C2 -2.38 1.59 -3.14
O3 -1.12 1.69 -2.66
C4 -1.04 0.86 -1.58
C5 0.22 0.76 -0.86
N6 1.25 1.49 -1.29
C7 2.37 1.36 -0.59
C8 2.48 0.54 0.51
C9 1.34 -0.18 0.88
C10 1.35 -1.09 2.04
C11 0.52 -2.36 1.97
C12 0.08 -1.24 2.85
N13 0.21 -0.07 0.19
C14 -2.24 0.24 -1.38
H15 -4.14 0.46 -2.57
H16 -2.59 2.19 -4.00
H17 3.22 1.95 -0.93
H18 3.41 0.45 1.07
H19 2.28 -1.14 2.58
H20 -0.02 -2.51 1.05
H21 0.94 -3.24 2.43
H22 0.19 -1.35 3.92
H23 -0.76 -0.65 2.51
H24 -2.45 -0.47 -0.60

Angles: C2–C1–C14 106°, C1–C2–O3 111°, C2–O3–C4 107°, O3–C4–C5 119°, O3–C4–C14 110°, C5–C4–C14 131°, C4–C5–N6 118°, C4–C5–N13 115°, N6–C5–N13 127°, C5–N6–C7 115°, N6–C7–C8 123°, C7–C8–C9 117°, C8–C9–C10 121°, C8–C9–N13 121°, C10–C9–N13 118°, C9–C10–C11 118°, C9–C10–C12 118°, C11–C10–C12 59°, C10–C11–C12 60°, C10–C12–C11 61°, C5–N13–C9 117°, C1–C14–C4 106°

## NC/C=C\[C@H]1C[C@@H]1CC(=O)O

atom x y z
N1 -1.29 -2.48 0.92
C2 -2.17 -1.50 0.30
C3 -2.21 -0.17 1.00
C4 -1.46 0.90 0.69
C5 -0.49 0.98 -0.43
C6 0.01 2.32 -0.88
C7 0.92 1.41 -0.12
C8 2.04 0.71 -0.82
C9 2.32 -0.65 -0.26
O10 1.72 -1.19 0.63
O11 3.36 -1.25 -0.89
H12 -1.60 -2.67 1.87
H13 -0.36 -2.09 1.01
H14 -1.86 -1.37 -0.74
H15 -3.18 -1.92 0.27
H16 -2.84 -0.10 1.87
H17 -1.52 1.78 1.32
H18 -0.58 0.22 -1.19
H19 -0.38 3.19 -0.37
H20 0.20 2.46 -1.94
H21 1.10 1.66 0.92
H22 2.97 1.29 -0.78
H23 1.82 0.59 -1.88
H24 3.46 -2.12 -0.49

Angles: N1–C2–C3 114°, C2–C3–C4 126°, C3–C4–C5 126°, C4–C5–C6 120°, C4–C5–C7 118°, C6–C5–C7 60°, C5–C6–C7 60°, C5–C7–C6 60°, C5–C7–C8 118°, C6–C7–C8 120°, C7–C8–C9 113°, C8–C9–O10 126°, C8–C9–O11 112°, O10–C9–O11 122°

## CCC(=O)COC(C)=O

atom x y z
C1 2.21 2.06 1.01
C2 1.13 1.09 1.44
C3 0.23 0.68 0.30
O4 0.44 0.95 -0.85
C5 -1.00 -0.12 0.72
O6 -1.69 -0.65 -0.40
C7 -1.02 -1.65 -1.02
C8 -1.72 -2.06 -2.28
O9 -0.01 -2.13 -0.58
H10 2.83 1.63 0.23
H11 1.78 2.98 0.62
H12 2.85 2.32 1.86
H13 0.51 1.50 2.24
H14 1.57 0.17 1.84
H15 -1.70 0.55 1.21
H16 -0.71 -0.91 1.41
H17 -2.76 -2.31 -2.06
H18 -1.72 -1.22 -2.97
H19 -1.21 -2.90 -2.72

Angles: C1–C2–C3 113°, C2–C3–O4 124°, C2–C3–C5 115°, O4–C3–C5 122°, C3–C5–O6 112°, C5–O6–C7 113°, O6–C7–C8 111°, O6–C7–O9 123°, C8–C7–O9 126°

## CC(C)(C)[C@H]1C[C@@H]1/C=C/C=O

atom x y z
C1 0.31 -0.46 2.66
C2 0.80 -0.61 1.22
C3 2.27 -0.18 1.15
C4 0.68 -2.07 0.78
C5 -0.10 0.23 0.34
C6 0.15 1.66 -0.01
C7 0.26 0.60 -1.09
C8 -0.77 0.52 -2.14
C9 -2.05 0.90 -2.04
C10 -2.96 0.72 -3.17
O11 -4.13 1.03 -3.16
H12 0.92 -1.07 3.33
H13 -0.72 -0.80 2.75
H14 0.37 0.57 2.98
H15 2.86 -0.84 1.77
H16 2.41 0.84 1.52
H17 2.66 -0.24 0.13
H18 1.27 -2.71 1.43
H19 -0.36 -2.40 0.81
H20 1.04 -2.19 -0.24
H21 -1.15 -0.02 0.44
H22 -0.69 2.34 -0.07
H23 1.08 2.11 0.31
H24 1.26 0.35 -1.41
H25 -0.45 0.09 -3.09
H26 -2.47 1.34 -1.14
H27 -2.50 0.28 -4.07

Angles: C1–C2–C3 109°, C1–C2–C4 110°, C1–C2–C5 108°, C3–C2–C4 109°, C3–C2–C5 113°, C4–C2–C5 108°, C2–C5–C6 125°, C2–C5–C7 123°, C6–C5–C7 60°, C5–C6–C7 61°, C5–C7–C6 59°, C5–C7–C8 119°, C6–C7–C8 120°, C7–C8–C9 127°, C8–C9–C10 120°, C9–C10–O11 124°

## C=C(CO/C=C/c1ccccc1)N(C)C

atom x y z
C1 2.38 0.20 -3.08
C2 1.62 -0.64 -2.36
C3 0.61 -0.07 -1.41
O4 1.14 -0.10 -0.09
C5 0.34 0.40 0.88
C6 -0.91 0.87 0.75
C7 -1.69 1.39 1.88
C8 -3.09 1.36 1.81
C9 -3.87 1.82 2.86
C10 -3.27 2.32 4.01
C11 -1.88 2.37 4.09
C12 -1.10 1.92 3.03
N13 1.63 -2.03 -2.48
C14 1.47 -2.81 -1.26
C15 2.63 -2.58 -3.37
H16 3.15 -0.14 -3.76
H17 2.23 1.26 -2.98
H18 0.39 0.96 -1.69
H19 -0.32 -0.64 -1.44
H20 0.84 0.36 1.84
H21 -1.41 0.84 -0.20
H22 -3.56 0.96 0.92
H23 -4.95 1.78 2.79
H24 -3.87 2.69 4.83
H25 -1.40 2.78 4.97
H26 -0.02 2.00 3.10
H27 2.37 -2.78 -0.63
H28 1.28 -3.85 -1.54
H29 0.63 -2.46 -0.67
H30 2.48 -3.65 -3.44
H31 2.51 -2.14 -4.36
H32 3.65 -2.38 -3.02

Angles: C1–C2–C3 119°, C1–C2–N13 125°, C3–C2–N13 116°, C2–C3–O4 109°, C3–O4–C5 116°, O4–C5–C6 128°, C5–C6–C7 123°, C6–C7–C8 119°, C6–C7–C12 123°, C8–C7–C12 118°, C7–C8–C9 121°, C8–C9–C10 120°, C9–C10–C11 119°, C10–C11–C12 120°, C7–C12–C11 121°, C2–N13–C14 117°, C2–N13–C15 116°, C14–N13–C15 113°

## c1coc(COCOC[C@H]2CO2)c1

atom x y z
C1 -1.34 -2.02 -1.27
C2 -0.42 -2.78 -0.63
O3 0.79 -2.19 -0.66
C4 0.64 -1.01 -1.32
C5 1.87 -0.19 -1.51
O6 2.38 0.37 -0.31
C7 1.90 1.66 -0.04
O8 0.54 1.72 0.25
C9 0.21 1.04 1.45
C10 -1.23 1.34 1.75
C11 -2.27 0.36 1.48
O12 -1.78 0.56 2.81
C13 -0.65 -0.86 -1.72
H14 -2.39 -2.26 -1.40
H15 -0.47 -3.73 -0.13
H16 2.67 -0.82 -1.90
H17 1.66 0.60 -2.24
H18 2.05 2.31 -0.91
H19 2.49 2.01 0.81
H20 0.35 -0.03 1.35
H21 0.84 1.41 2.27
H22 -1.49 2.40 1.78
H23 -3.29 0.70 1.31
H24 -1.99 -0.58 1.03
H25 -1.05 -0.02 -2.25

Angles: C2–C1–C13 106°, C1–C2–O3 111°, C2–O3–C4 107°, O3–C4–C5 117°, O3–C4–C13 110°, C5–C4–C13 133°, C4–C5–O6 114°, C5–O6–C7 114°, O6–C7–O8 114°, C7–O8–C9 113°, O8–C9–C10 107°, C9–C10–C11 121°, C9–C10–O12 114°, C11–C10–O12 60°, C10–C11–O12 59°, C10–O12–C11 61°, C1–C13–C4 106°